Conformers (calculated, gas phase, atoms numbered as in the SMILES, hydrogens last, ±0.1 kcal/mol):

N[C@H]1C[C@H]2S[C@H](Cl)C[C@@H]12:

conformer	shape	energy above the lowest (kcal/mol)
1	H10-N1-C2-C3 -60°	0.00
2	H10-N1-C2-C3 177°	0.18
3	H10-N1-C2-C3 177°	0.99
4	H10-N1-C2-C3 -57°	1.73

N[C@H]1C[C@H]2S[C@@H](Cl)C[C@@H]12:

conformer	shape	energy above the lowest (kcal/mol)
1	H10-N1-C2-C3 81°	0.00
2	H10-N1-C2-C3 -180°	2.56
3	H10-N1-C2-C3 82°	2.76